# Reaction enthalpies from bond strengths (computed, isolated molecules, 298.15 K, bond dissociation enthalpies in kJ/mol, ±2 kJ/mol)

CC(=O)Oc1c[nH]c(S(C)(=O)=O)n1 + F -> CS(=O)(=O)c1nc(F)c[nH]1 + CC(=O)O: ΔH 22.7 kJ/mol
  broken: C-O in CC(=O)Oc1c[nH]c(S(C)(=O)=O)n1 442.4, F-H in F 570.3
  formed: C-F in CS(=O)(=O)c1nc(F)c[nH]1 532.7, O-H in CC(=O)O 457.3